**Conformers (calculated, isolated molecules, atoms numbered as in the SMILES, hydrogens last, from a machine-learned potential, ±0.4 kJ/mol)**

**C[C@@H](N[C@@]1(SCS)C[C@@H]1C(F)F)c1cnsn1**

| conformer | shape | relative energy (kJ/mol) |
| --- | --- | --- |
| 1 | C1-C2-N3-C4 -167°; C2-N3-C4-S5 61°; N3-C4-S5-C6 -82°; C4-S5-C6-S7 -131°; S5-C6-S7-H25 82° | 0.00 |
| 2 | C1-C2-N3-C4 -179°; C2-N3-C4-S5 49°; N3-C4-S5-C6 72°; C4-S5-C6-S7 175°; S5-C6-S7-H25 -63° | 3.20 |
| 3 | C1-C2-N3-C4 -165°; C2-N3-C4-S5 -64°; N3-C4-S5-C6 -86°; C4-S5-C6-S7 48°; S5-C6-S7-H25 52° | 6.38 |
| 4 | C1-C2-N3-C4 -160°; C2-N3-C4-S5 57°; N3-C4-S5-C6 80°; C4-S5-C6-S7 -76°; S5-C6-S7-H25 172° | 7.77 |
| 5 | C1-C2-N3-C4 -166°; C2-N3-C4-S5 71°; N3-C4-S5-C6 67°; C4-S5-C6-S7 -152°; S5-C6-S7-H25 -149° | 12.93 |

**C[C@@H](N[C@@]1(SCS)C[C@H]1C(F)F)c1cnsn1**

| conformer | shape | relative energy (kJ/mol) |
| --- | --- | --- |
| 1 | C1-C2-N3-C4 -174°; C2-N3-C4-S5 -73°; N3-C4-S5-C6 -80°; C4-S5-C6-S7 63°; S5-C6-S7-H25 49° | 0.00 |
| 2 | C1-C2-N3-C4 -168°; C2-N3-C4-S5 44°; N3-C4-S5-C6 76°; C4-S5-C6-S7 -71°; S5-C6-S7-H25 -57° | 5.40 |
| 3 | C1-C2-N3-C4 -156°; C2-N3-C4-S5 47°; N3-C4-S5-C6 -94°; C4-S5-C6-S7 -173°; S5-C6-S7-H25 64° | 11.97 |
| 4 | C1-C2-N3-C4 -167°; C2-N3-C4-S5 44°; N3-C4-S5-C6 81°; C4-S5-C6-S7 -65°; S5-C6-S7-H25 101° | 12.52 |
| 5 | C1-C2-N3-C4 -66°; C2-N3-C4-S5 -53°; N3-C4-S5-C6 -49°; C4-S5-C6-S7 -53°; S5-C6-S7-H25 -53° | 15.20 |

**C[C@@H](N[C@]1(SCS)C[C@H]1C(F)F)c1cnsn1**

| conformer | shape | relative energy (kJ/mol) |
| --- | --- | --- |
| 1 | C1-C2-N3-C4 -158°; C2-N3-C4-S5 -56°; N3-C4-S5-C6 -71°; C4-S5-C6-S7 177°; S5-C6-S7-H25 -67° | 0.00 |
| 2 | C1-C2-N3-C4 -165°; C2-N3-C4-S5 59°; N3-C4-S5-C6 -101°; C4-S5-C6-S7 -90°; S5-C6-S7-H25 -60° | 2.01 |
| 3 | C1-C2-N3-C4 -176°; C2-N3-C4-S5 50°; N3-C4-S5-C6 61°; C4-S5-C6-S7 177°; S5-C6-S7-H25 -68° | 3.82 |
| 4 | C1-C2-N3-C4 -172°; C2-N3-C4-S5 68°; N3-C4-S5-C6 55°; C4-S5-C6-S7 -105°; S5-C6-S7-H25 -177° | 12.66 |
| 5 | C1-C2-N3-C4 -56°; C2-N3-C4-S5 -65°; N3-C4-S5-C6 -68°; C4-S5-C6-S7 172°; S5-C6-S7-H25 -65° | 18.71 |

**C[C@@H](N[C@@]12CCC[C@@H]1C2)c1cnc[nH]1**

| conformer | shape | relative energy (kJ/mol) |
| --- | --- | --- |
| 1 | C1-C2-N3-C4 -166°; C2-N3-C4-C5 59°; C1-C2-C10-C11 109° | 0.00 |
| 2 | C1-C2-N3-C4 -61°; C2-N3-C4-C5 -48°; C1-C2-C10-C11 99° | 1.51 |
| 3 | C1-C2-N3-C4 -81°; C2-N3-C4-C5 70°; C1-C2-C10-C11 23° | 3.43 |
| 4 | C1-C2-N3-C4 -157°; C2-N3-C4-C5 -80°; C1-C2-C10-C11 97° | 3.84 |